## Reaction enthalpies from bond strengths (calculated, gas phase, 298.15 K, bond dissociation enthalpies in kJ/mol, ±2 kJ/mol)

N#CN1CCC(Br)CC1 + OO → N#CO + ON1CCC(Br)CC1: ΔH -84.6 kJ/mol
  broken: C-N in N#CN1CCC(Br)CC1 462.3, O-O in OO 209.5
  formed: C-O in N#CO 491.9, N-O in ON1CCC(Br)CC1 264.5